Distorted molecules: calculated positions (Å) and forces (eV/Å, ±0.009); atoms in the order of the SMILES, hydrogens last

## CC(=O)/C=C\C=C\c1ccc(N)cc1

Energy above the relaxed shape: 5.041 eV

Positions:
C1 4.718 0.083 -2.858
C2 3.503 0.181 -2.205
O3 3.322 0.654 -1.098
C4 2.400 -0.861 -2.865
C5 1.043 -0.945 -2.316
C6 0.471 -0.346 -1.102
C7 -0.746 -0.654 -0.597
C8 -1.497 -0.314 0.569
C9 -0.892 0.579 1.498
C10 -1.462 1.205 2.618
C11 -2.759 0.780 2.811
N12 -3.535 1.098 3.875
C13 -3.451 -0.197 1.885
C14 -2.826 -0.629 0.874
H15 4.527 0.436 -3.954
H16 4.981 -1.028 -3.018
H17 5.362 0.466 -2.443
H18 2.552 -1.296 -3.823
H19 0.385 -1.539 -2.894
H20 1.011 0.182 -0.483
H21 -1.439 -1.195 -1.246
H22 0.116 0.906 1.441
H23 -1.038 1.799 3.255
H24 -4.289 0.650 4.322
H25 -2.909 1.459 4.660
H26 -4.459 -0.567 2.095
H27 -3.388 -1.186 0.040

Forces:
C1 -8.223 -7.846 -11.503
C2 -5.169 -3.796 1.819
O3 -0.008 0.518 -0.753
C4 -3.197 2.985 3.603
C5 3.567 1.052 -0.551
C6 -1.918 -2.860 -2.118
C7 -1.892 -1.359 -2.267
C8 2.332 2.960 2.546
C9 0.413 0.459 0.370
C10 -4.083 -4.852 -4.410
C11 -3.213 -3.331 -1.120
N12 2.849 3.211 3.511
C13 -1.397 3.520 6.005
C14 1.573 -3.260 -7.657
H15 0.775 -0.331 1.788
H16 -0.529 1.553 0.353
H17 11.957 7.419 7.162
H18 0.358 -0.332 -0.505
H19 -0.675 -0.641 -0.401
H20 3.401 2.817 2.576
H21 0.417 -0.448 -0.356
H22 1.047 -0.253 -0.982
H23 2.760 3.350 3.257
H24 -0.809 -1.176 -0.664
H25 -1.458 -0.339 -1.410
H26 0.299 0.618 0.192
H27 0.824 0.365 1.513

## CC#CC/C=C\C(=O)O

Energy above the relaxed shape: 1.461 eV

Positions:
C1 -0.895 -3.669 0.857
C2 -0.770 -2.241 0.816
C3 -0.599 -1.041 0.846
C4 -0.475 0.404 0.784
C5 -0.629 1.011 -0.727
C6 0.227 1.884 -1.254
C7 1.392 2.517 -0.622
O8 1.821 2.441 0.489
O9 2.192 3.113 -1.562
H10 -1.660 -3.990 1.607
H11 -1.345 -4.031 -0.151
H12 -0.022 -4.198 0.940
H13 0.495 0.681 1.180
H14 -1.325 0.912 1.371
H15 -1.391 0.582 -1.210
H16 0.073 2.110 -2.235
H17 2.834 3.491 -1.183

Forces:
C1 -4.060 -0.525 -1.840
C2 0.545 1.227 0.258
C3 -0.549 -0.616 -0.477
C4 -1.315 1.797 -1.271
C5 3.533 -0.119 5.076
C6 -0.355 -0.421 1.690
C7 1.728 -0.408 -1.065
O8 -0.640 -0.070 1.411
O9 -8.762 -4.357 -5.155
H10 0.855 0.220 -0.392
H11 0.640 0.609 1.486
H12 2.221 -1.035 0.599
H13 -0.092 0.416 0.130
H14 1.370 -0.768 -0.557
H15 -2.682 -1.273 -2.191
H16 -0.211 0.931 -2.526
H17 7.773 4.395 4.826

## CP(C)C1=C[C@@H]1c1ccc(C#N)cc1

Energy above the relaxed shape: 9.849 eV

Positions:
C1 -0.264 -1.888 -3.372
P2 -1.401 -0.432 -2.692
C3 -1.726 -1.300 -1.091
C4 0.128 0.456 -1.833
C5 1.405 0.863 -1.883
C6 0.419 1.478 -0.937
C7 0.417 1.078 0.608
C8 1.040 -0.113 0.869
C9 1.272 -0.291 2.234
C10 0.535 0.398 3.088
C11 0.542 0.067 4.687
N12 0.396 -0.312 5.631
C13 -0.255 1.509 2.810
C14 -0.249 2.026 1.441
H15 -1.224 -2.622 -3.549
H16 0.288 -2.338 -2.583
H17 0.188 -1.599 -4.038
H18 -2.854 -1.808 -1.191
H19 -2.183 -0.320 -0.303
H20 -1.141 -1.673 -0.502
H21 2.408 0.973 -2.470
H22 0.181 2.513 -1.007
H23 1.536 -0.775 0.322
H24 1.431 -1.423 2.496
H25 -0.660 2.284 3.218
H26 -0.449 2.910 1.062

Forces:
C1 -12.758 -5.246 12.248
P2 4.225 -0.919 2.067
C3 -12.639 7.029 -4.190
C4 -0.723 -1.804 -4.651
C5 0.061 -0.471 -1.358
C6 1.482 1.225 4.729
C7 -0.575 2.642 -5.112
C8 -0.783 3.207 4.804
C9 -0.524 -5.938 -1.328
C10 -2.042 2.453 7.445
C11 2.993 8.234 -25.208
N12 -3.027 -8.161 21.493
C13 2.364 -0.655 -6.384
C14 3.728 -9.135 2.737
H15 2.774 1.327 -0.393
H16 0.516 -0.033 0.615
H17 8.175 4.724 -12.799
H18 3.221 0.566 0.341
H19 1.304 -2.408 -2.266
H20 6.887 -4.801 5.665
H21 -2.214 -0.396 1.501
H22 -0.655 0.815 -0.578
H23 1.414 -2.085 -3.286
H24 0.882 2.425 0.058
H25 -2.454 3.275 5.091
H26 -1.636 4.131 -1.241

## CC(=O)O/C=C\c1ccc(Cl)cc1

Energy above the relaxed shape: 8.217 eV

Positions:
C1 2.515 0.633 2.769
C2 1.735 -0.626 2.513
O3 1.733 -1.690 3.137
O4 0.924 -0.590 1.681
C5 0.015 -1.511 1.262
C6 -0.686 -1.592 -0.070
C7 -0.917 -0.466 -0.986
C8 -1.655 -0.677 -1.904
C9 -2.005 0.271 -2.913
C10 -1.486 1.651 -2.661
Cl11 -1.790 2.699 -3.918
C12 -0.772 1.788 -1.624
C13 -0.385 0.828 -0.765
H14 1.663 1.557 3.219
H15 3.067 0.352 3.924
H16 3.210 0.627 1.967
H17 0.409 -2.762 1.689
H18 -1.130 -2.584 -0.174
H19 -2.260 -1.650 -2.075
H20 -2.631 -0.086 -3.591
H21 -0.111 2.714 -1.547
H22 0.282 1.033 0.193

Forces:
C1 -1.584 -0.233 6.520
C2 5.213 -3.768 9.682
O3 2.576 0.471 1.812
O4 -9.419 4.355 -11.884
C5 0.186 -6.463 -3.169
C6 3.044 1.384 5.598
C7 8.289 1.291 11.836
C8 -10.796 -2.962 -13.190
C9 3.758 2.910 5.403
C10 -5.508 -6.510 -6.338
Cl11 -0.040 1.770 -0.818
C12 6.431 5.041 4.486
C13 1.187 -1.794 3.276
H14 2.885 -2.466 -2.387
H15 -1.176 0.914 -3.787
H16 0.724 1.572 -0.556
H17 -1.720 4.222 -1.002
H18 -0.045 0.560 -0.274
H19 1.514 1.305 0.581
H20 -2.567 -0.539 -3.373
H21 -1.479 -0.699 0.093
H22 -1.471 -0.357 -2.508

## C=C(C)COC(=S)CBr

Energy above the relaxed shape: 3.883 eV

Positions:
C1 -2.346 -0.443 1.411
C2 -1.601 -0.223 0.349
C3 -1.533 -1.066 -0.867
C4 -0.546 0.870 0.477
O5 0.759 0.221 0.068
C6 1.909 0.927 0.020
S7 2.005 2.521 0.283
C8 3.009 0.081 -0.347
Br9 2.874 -0.646 -2.250
H10 -2.182 0.224 2.304
H11 -3.304 -1.218 1.366
H12 -2.590 -1.677 -0.995
H13 -0.863 -1.518 -1.141
H14 -1.993 -0.321 -1.770
H15 -0.390 1.167 1.382
H16 -0.643 1.466 -0.410
H17 3.014 -0.908 0.259
H18 3.912 0.590 -0.418

Forces:
C1 -3.235 -1.032 1.343
C2 2.520 -0.371 0.353
C3 -18.844 9.643 1.412
C4 0.527 -4.107 -6.884
O5 0.360 -0.510 0.627
C6 -3.032 0.436 -0.012
S7 0.292 0.439 0.193
C8 0.036 -3.905 -0.450
Br9 -0.223 0.428 0.846
H10 -0.633 -0.979 -0.905
H11 2.824 2.065 0.372
H12 2.782 0.650 1.024
H13 13.008 -8.218 -4.719
H14 2.088 -1.467 1.766
H15 0.413 2.725 5.112
H16 -0.563 1.614 0.483
H17 0.207 1.902 -0.902
H18 1.475 0.685 0.343

## NC(=O)CNC(=O)Cc1ccco1

Energy above the relaxed shape: 0.425 eV

Positions:
N1 2.436 -2.543 -1.027
C2 2.069 -2.565 0.211
O3 1.916 -3.636 0.869
C4 1.787 -1.193 0.862
N5 0.663 -0.525 0.282
C6 0.798 0.181 -0.828
O7 1.843 0.240 -1.492
C8 -0.470 0.871 -1.373
C9 -1.405 1.345 -0.324
C10 -1.736 2.592 0.087
C11 -2.726 2.400 1.123
C12 -2.899 1.092 1.275
O13 -2.103 0.437 0.381
H14 2.535 -1.637 -1.471
H15 2.574 -3.418 -1.513
H16 1.613 -1.357 1.922
H17 2.701 -0.547 0.712
H18 -0.209 -0.582 0.737
H19 -1.008 0.158 -2.034
H20 -0.147 1.678 -1.966
H21 -1.427 3.508 -0.274
H22 -3.255 3.193 1.726
H23 -3.497 0.444 1.920

Forces:
N1 0.783 0.403 -2.528
C2 -1.321 -2.375 4.177
O3 0.294 2.321 -1.204
C4 1.654 -0.178 -0.093
N5 0.710 -0.127 0.213
C6 -0.129 0.598 -2.083
O7 -0.530 -0.083 0.720
C8 -0.409 -1.626 0.859
C9 0.129 0.960 -0.351
C10 -1.204 -1.365 1.062
C11 -0.600 2.539 0.938
C12 -0.214 -1.346 0.154
O13 0.000 -1.312 0.130
H14 0.019 -0.235 -0.266
H15 0.009 0.309 0.101
H16 0.034 -0.027 -0.106
H17 -0.955 -0.593 0.251
H18 -0.945 0.028 0.342
H19 0.469 0.261 0.339
H20 0.378 0.986 -0.665
H21 0.735 1.427 -0.699
H22 0.800 -1.060 -0.923
H23 0.293 0.492 -0.368